**Proton affinities (computed, gas phase, 298.15 K, machine-learned potential, ±0.5 kcal/mol)**

C=Cc1nc(C(C)(C)C)cs1:

{"ion_formed": "C=Cc1[nH+]c(C(C)(C)C)cs1", "atom": "N", "proton_affinity_kcal_per_mol": 225.4}

COc1cnccc1C#N:

{"ion_formed": "COc1c[nH+]ccc1C#N", "atom": "N", "proton_affinity_kcal_per_mol": 214.2}
{"ion_formed": "COc1cnccc1C#[NH+]", "atom": "N", "proton_affinity_kcal_per_mol": 192.4}
{"ion_formed": "C[OH+]c1cnccc1C#N", "atom": "O", "proton_affinity_kcal_per_mol": 174.1}